Reaction enthalpies from bond strengths (computed, gas phase, 298.15 K, bond dissociation enthalpies in kJ/mol, machine-learned potential, ±2 kJ/mol):

C=CC(Cl)OC(C)=O + methane, C → CC(=O)OC(C)Cl + ethylene, C=C: ΔH 10.5 kJ/mol
  broken: C-C in C=CC(Cl)OC(C)=O 419.0, C-H in methane, C 438.0
  formed: C-C in CC(=O)OC(C)Cl 384.4, C-H in ethylene, C=C 462.1

CS(=O)(=O)CCCCCO + hydrogen peroxide, OO → CS(=O)(=O)CCCCO + OCO: ΔH -243.4 kJ/mol
  broken: C-C in CS(=O)(=O)CCCCCO 364.3, O-O in hydrogen peroxide, OO 209.5
  formed: C-O in CS(=O)(=O)CCCCO 404.4, C-O in OCO 412.8